Conformers, calculated (gas phase, atoms numbered as in the SMILES, hydrogens last, machine-learned potential, ±0.4 kJ/mol)

C[C@H]([C@H]1CNC[C@H]([N+](=O)[O-])C1)C(C)(C)C:

conformer	shape	relative energy (kJ/mol)
1	C1-C2-C3-C4 -35°; C6-C7-N8-O9 177°; C1-C2-C12-C13 -46°; C2 on C3 equatorial; N8 on C7 axial	0.0
2	C1-C2-C3-C4 -64°; C6-C7-N8-O9 -1°; C1-C2-C12-C13 43°; C2 on C3 equatorial; N8 on C7 axial	4.0
3	C1-C2-C3-C4 4°; C6-C7-N8-O9 180°; C1-C2-C12-C13 -175°; C2 on C3 equatorial; N8 on C7 axial	5.4
4	C1-C2-C3-C4 152°; C6-C7-N8-O9 179°; C1-C2-C12-C13 172°; C2 on C3 equatorial; N8 on C7 axial	12.4
5	C1-C2-C3-C4 -30°; C6-C7-N8-O9 -67°; C1-C2-C12-C13 74°; C2 on C3 axial; N8 on C7 equatorial	17.1

C[C@H]([C@@H]1CNC[C@@H]([N+](=O)[O-])C1)C(C)(C)C:

conformer	shape	relative energy (kJ/mol)
1	C1-C2-C3-C4 87°; C6-C7-N8-O9 -6°; C1-C2-C12-C13 -46°; C2 on C3 equatorial; N8 on C7 axial	0.0
2	C1-C2-C3-C4 143°; C6-C7-N8-O9 -124°; C1-C2-C12-C13 -65°; C2 on C3 axial; N8 on C7 equatorial	16.0
3	C1-C2-C3-C4 -169°; C6-C7-N8-O9 -180°; C1-C2-C12-C13 -159°; C2 on C3 equatorial; N8 on C7 axial	16.6
4	C1-C2-C3-C4 91°; C6-C7-N8-O9 -134°; C1-C2-C12-C13 -164°; C2 on C3 axial; N8 on C7 equatorial	17.2

C[C@H]([C@H]1C[C@H]2CCC[C@H]2[C@H]2CCCC[C@H]21)[C@@H]1CNCCCN1:

conformer	shape	relative energy (kJ/mol)
1	C1-C2-C3-C4 -33°; C1-C2-C16-C17 -161°; C2 on C3 equatorial; C6 on C5 equatorial; C8 on C9 axial; C11 on C10 equatorial; C14 on C15 axial; C9 on C10 axial; C3 on C15 equatorial	0.0
2	C1-C2-C3-C4 -36°; C1-C2-C16-C17 -45°; C2 on C3 equatorial; C6 on C5 equatorial; C8 on C9 axial; C11 on C10 equatorial; C14 on C15 axial; C9 on C10 axial; C3 on C15 equatorial	0.3
3	C1-C2-C3-C4 -29°; C1-C2-C16-C17 -165°; C2 on C3 equatorial; C6 on C5 equatorial; C8 on C9 axial; C11 on C10 equatorial; C14 on C15 axial; C9 on C10 axial; C3 on C15 equatorial	1.6
4	C1-C2-C3-C4 -31°; C1-C2-C16-C17 71°; C2 on C3 equatorial; C6 on C5 equatorial; C8 on C9 axial; C11 on C10 equatorial; C14 on C15 axial; C9 on C10 axial; C3 on C15 equatorial	5.4
5	C1-C2-C3-C4 44°; C1-C2-C16-C17 -152°; C2 on C3 equatorial; C6 on C5 equatorial; C8 on C9 axial; C11 on C10 equatorial; C14 on C15 axial; C9 on C10 axial; C3 on C15 equatorial	9.0

C[C@H]([C@H]1C[C@H]2CCC[C@H]2[C@@H]2CCCC[C@H]21)[C@@H]1CNCCCN1:

conformer	shape	relative energy (kJ/mol)
1	C1-C2-C3-C4 46°; C1-C2-C16-C17 51°	0.0
2	C1-C2-C3-C4 -40°; C1-C2-C16-C17 -173°	6.9
3	C1-C2-C3-C4 -59°; C1-C2-C16-C17 -175°	8.6
4	C1-C2-C3-C4 -62°; C1-C2-C16-C17 38°	9.9
5	C1-C2-C3-C4 -31°; C1-C2-C16-C17 63°	16.7

C[C@H]([C@H]1C[C@H]2CCC[C@@H]2[C@H]2CCCC[C@@H]21)[C@@H]1CNCCCN1:

conformer	shape	relative energy (kJ/mol)
1	C1-C2-C3-C4 -66°; C1-C2-C16-C17 -54°; C2 on C3 equatorial; C6 on C5 equatorial; C8 on C9 equatorial; C11 on C10 equatorial; C14 on C15 equatorial; C9 on C10 equatorial; C3 on C15 equatorial	0.0
2	C1-C2-C3-C4 138°; C1-C2-C16-C17 -50°; C2 on C3 equatorial; C6 on C5 equatorial; C8 on C9 equatorial; C11 on C10 equatorial; C14 on C15 equatorial; C9 on C10 equatorial; C3 on C15 equatorial	11.0
3	C1-C2-C3-C4 -36°; C1-C2-C16-C17 69°; C2 on C3 equatorial; C6 on C5 equatorial; C8 on C9 equatorial; C11 on C10 equatorial; C14 on C15 equatorial; C9 on C10 equatorial; C3 on C15 equatorial	12.3
4	C1-C2-C3-C4 -72°; C1-C2-C16-C17 -62°; C2 on C3 equatorial; C6 on C5 equatorial; C8 on C9 equatorial; C11 on C10 equatorial; C14 on C15 equatorial; C9 on C10 equatorial; C3 on C15 equatorial	14.6
5	C1-C2-C3-C4 5°; C1-C2-C16-C17 69°; C2 on C3 equatorial; C6 on C5 equatorial; C8 on C9 equatorial; C11 on C10 equatorial; C14 on C15 equatorial; C9 on C10 equatorial; C3 on C15 equatorial	15.9

C[C@H]([C@H]1C[C@H]2CCC[C@@H]2[C@@H]2CCCC[C@H]21)[C@H]1CNCCCN1:

conformer	shape	relative energy (kJ/mol)
1	C1-C2-C3-C4 -68°; C1-C2-C16-C17 176°	0.0
2	C1-C2-C3-C4 66°; C1-C2-C16-C17 -62°	5.8
3	C1-C2-C3-C4 -61°; C1-C2-C16-C17 -83°	5.9
4	C1-C2-C3-C4 -66°; C1-C2-C16-C17 170°	6.4
5	C1-C2-C3-C4 -57°; C1-C2-C16-C17 58°	7.8